Tautomeric equilibria, computed (gas phase, 298.15 K, ±1.4 to 4 kJ/mol):

| tautomer A | tautomer B | ΔH (A to B) (kJ/mol) | ΔG (A to B) (kJ/mol) | B at equilibrium (%) |
| --- | --- | --- | --- | --- |
| CC(=O)c1ccc2ccc(Br)cc2n1 | C=C(O)c1ccc2ccc(Br)cc2n1 | 32 | 35 | <1 |
| C=NC(=O)CS(C)(=O)=O | C=NC(O)=CS(C)(=O)=O | 30 | 32 | <1 |
| CC(C)(C)CNC(=O)c1cccc(C2CC2)c1 | CC(C)(C)CN=C(O)c1cccc(C2CC2)c1 | 60 | 60 | <1 |
| O=Cc1ccc2c(C3CC3)c[nH]c2c1 | O=CC1C=CC2=C(C3CC3)C=NC2=C1 | 153 | 151 | <1 |
| O=Cc1ccc2c(C3CC3)c[nH]c2c1 | OC=c1ccc2c(c1)N=CC=2C1CC1 | 126 | 127 | <1 |
| O=Cc1ccc2c(C3CC3)c[nH]c2c1 | O=Cc1ccc2c(c1)N=CC2C1CC1 | 51 | 51 | <1 |
| COC1CNC1=O | COC1CN=C1O | 66 | 67 | <1 |
| COC1CNC1=O | COC1=C(O)NC1 | 133 | 132 | <1 |
| COC(=O)COC(=O)NCCc1ccccc1 | COC(=O)COC(O)=NCCc1ccccc1 | 82 | 84 | <1 |
| COC(=O)COC(=O)NCCc1ccccc1 | COC(O)=COC(O)=NCCc1ccccc1 | 206 | 203 | <1 |
| COC(=O)COC(=O)NCCc1ccccc1 | COC(O)=COC(=O)NCCc1ccccc1 | 109 | 109 | <1 |
| C[Si](C)(C)c1cnc(O)cn1 | C[Si](C)(C)c1c[nH]c(=O)cn1 | 2 | 1 | 40 |
| NC(=O)c1nc(Cl)co1 | N=C(O)c1nc(Cl)co1 | 54 | 56 | <1 |
| CCCCCC(N)=O | CCCCC=C(N)O | 101 | 101 | <1 |
| CCCCCC(N)=O | CCCCCC(=N)O | 48 | 51 | <1 |
| O=C(NC1CCSc2[nH]ncc21)C12CCSC1CCCCOC2 | OC(=NC1CCSc2[nH]ncc21)C12CCSC1CCCCOC2 | 64 | 65 | <1 |
| O=C(NC1CCSc2[nH]ncc21)C12CCSC1CCCCOC2 | O=C(NC1CCSc2n[nH]cc21)C12CCSC1CCCCOC2 | 5 | 4 | 15 |
| O=C(NC1CCSc2[nH]ncc21)C12CCSC1CCCCOC2 | OC(=NC1CCSc2n[nH]cc21)C12CCSC1CCCCOC2 | 66 | 68 | <1 |
| C=COC(=O)CCc1ccccc1 | C=COC(O)=CCc1ccccc1 | 106 | 105 | <1 |
| CC=CC(=O)CS(C)(=O)=O | C=CCC(O)=CS(C)(=O)=O | 33 | 35 | <1 |
| CC=CC(=O)CS(C)(=O)=O | C=CC=C(O)CS(C)(=O)=O | 27 | 30 | <1 |
| CC=CC(=O)CS(C)(=O)=O | CC=CC(O)=CS(C)(=O)=O | 11 | 13 | <1 |
| CC=CC(=O)CS(C)(=O)=O | C=CCC(=O)CS(C)(=O)=O | 18 | 17 | <1 |